Computed conformers of CC(=O)NCC[C@@H]1C[C@@H](C#C[C@@H]2CC[C@@H](F)CN2)N[C@H]1Cl (gas phase, atoms numbered as in the SMILES, hydrogens last, machine-learned potential, ±0.004 eV)

conformer: shape, energy above the lowest (eV)
1: C1-C2-N4-C5 -178°; C2-N4-C5-C6 79°; N4-C5-C6-C7 56°; C5-C6-C7-C8 180°; C11 on C12 axial; F16 on C15 axial, 0.000
2: C1-C2-N4-C5 -178°; C2-N4-C5-C6 98°; N4-C5-C6-C7 -61°; C5-C6-C7-C8 -72°; C11 on C12 equatorial; F16 on C15 equatorial, 0.048
3: C1-C2-N4-C5 -179°; C2-N4-C5-C6 97°; N4-C5-C6-C7 -61°; C5-C6-C7-C8 -72°; C11 on C12 equatorial; F16 on C15 equatorial, 0.048
4: C1-C2-N4-C5 176°; C2-N4-C5-C6 -75°; N4-C5-C6-C7 160°; C5-C6-C7-C8 -75°; C11 on C12 equatorial; F16 on C15 equatorial, 0.062
5: C1-C2-N4-C5 -179°; C2-N4-C5-C6 -78°; N4-C5-C6-C7 -65°; C5-C6-C7-C8 -77°; C11 on C12 equatorial; F16 on C15 equatorial, 0.079